# Tautomeric equilibria, computed (isolated molecules, 298.15 K, from a machine-learned potential, ±0.4 kcal/mol)

tautomer A	tautomer B	ΔH (A to B) (kcal/mol)	ΔG (A to B) (kcal/mol)
CC(=O)N=CC1CC1	C=C(O)N=CC1CC1	15.6	16.3
CC(=O)N=CC1CO1	C=C(O)N=CC1CO1	14.6	15.4
CC(=O)N=CCC#N	C=C(O)N=CCC#N	14.1	15.0
CC(=O)N=CCCO	C=C(O)N=CCCO	14.6	15.4
CC(=O)N=CCCl	C=C(O)N=CCCl	14.4	15.3
CC(=O)N=CCN	C=C(O)N=CCN	15.1	15.9
CC(=O)N=CCO	C=C(O)N=CCO	14.4	15.3
CC(=O)N=CCl	C=C(O)N=CCl	15.6	16.5
CC(=O)N=CN(C)C	C=C(O)N=CN(C)C	18.6	19.5
CC(=O)N=COC(C)=O	C=C(O)N=COC(C)=O	15.1	15.9
CC(=O)N=COC(C)=O	C=C(O)OC=NC(C)=O	20.9	22.3
CC(=O)N=COC(C)=O	C=C(O)N=COC(=C)O	36.4	38.3
CC(=O)N=C[SiH3]	C=C(O)N=C[SiH3]	14.7	14.3
CC=NC(=O)CCC	CC=NC(O)=CCC	14.3	14.4